# Isomers (calculated, isolated molecules, 298.15 K)

## C6H6ClF3O (±0.2 kcal/mol)

isomer	enthalpy above the lowest of these (kcal/mol)
O=C1[C@H](Cl)CC[C@H]1C(F)(F)F	0.0
O=C1[C@@H](C(F)(F)F)CC[C@H]1Cl	0.3

## C19H24N2O2S (±0.3 kcal/mol)

isomer	enthalpy above the lowest of these (kcal/mol)
N[C@H]1CC[C@H](NC(=O)c2ccc3ccsc3c2)C[C@H]2CCOC[C@@H]21	0.0
N[C@H]1CC[C@H](NC(=O)c2ccc3ccsc3c2)C[C@@H]2CCOC[C@@H]21	1.1
N[C@H]1CC[C@@H](NC(=O)c2ccc3ccsc3c2)C[C@H]2CCOC[C@H]21	1.4
N[C@H]1CC[C@H](NC(=O)c2ccc3ccsc3c2)C[C@H]2CCOC[C@H]21	3.5

## C10H11N3O6 (±0.8 kcal/mol)

isomer	enthalpy above the lowest of these (kcal/mol)
O=Cc1cnc(N(O)/C=N\O)cc1[C@H](CO)C(=O)O	0.0
COC(=O)[C@]1([N+](=O)[O-])Cc2cnn(C(C)=O)c2CO1	2.6

## C6H8OS (±0.4 kcal/mol)

isomer	enthalpy above the lowest of these (kcal/mol)
C=C(S)/C=C/C(C)=O	0.0
C=C(/C=C/S)C(C)=O	2.1
C=C(C=O)/C=C/SC	7.3
C=C(C)CC(S)=C=O	9.8
C=CC(=C=O)CSC	12.2
O=CCC(=S)C1CC1	14.3
CC(=O)CCC#CS	17.6
O=CC(=S)CC1CC1	17.7
CSC#CCC(C)=O	19.4
C#CCC(=O)CSC	22.1
CC#CCC(=S)OC	26.6
C=CCC#C[S@](C)=O	55.1

## C8H11NO4 (±0.2 kcal/mol)

isomer	enthalpy above the lowest of these (kcal/mol)
CC(=O)NCC(=O)/C=C(\O)[C@H]1CO1	0.0
CC(=O)NCC(=O)/C=C(/O)[C@H]1CO1	5.2

## C13H26N4O2 (±0.3 kcal/mol)

isomer	enthalpy above the lowest of these (kcal/mol)
C[C@H]1C[C@H](C(N)=O)C[C@H](C[C@@H](O)CN)[C@H]1/C=C\NN	0.0
C[C@H]1C[C@H](C(N)=O)C[C@H](C[C@@H](O)CN)[C@@H]1/C=C\NN	0.1
C[C@H]1C[C@H](C(N)=O)C[C@@H](C[C@H](O)CN)[C@@H]1/C=C\NN	1.3
C[C@H]1C[C@H](C(N)=O)C[C@H](C[C@@H](O)CN)[C@@H]1/C=C/NN	1.9

## C7H7NO3 (±0.5 kcal/mol)

isomer	enthalpy above the lowest of these (kcal/mol)
C=C[C@H](C=O)OC(=O)CC#N	0.0
NC(=O)[C@H]1O[C@@H]1c1ccco1	1.5

## C12H13FOS (±0.7 kcal/mol)

isomer	enthalpy above the lowest of these (kcal/mol)
C=C(C)CSC(=O)Cc1ccc(F)cc1	0.0
O=C(Cc1ccc(F)cc1)SCC1CC1	9.9
C=C(C)CC(=S)OCc1ccc(F)cc1	14.5
C=C[C@H](O/C=C\c1ccc(F)cc1)SC	29.1
C=CO[C@H](/C=C/c1ccc(F)cc1)SC	29.2
C=C[C@H](Oc1ccccc1)S/C=C\CF	35.7